**Calculated heats of reaction (isolated molecules, 298.15 K, ±3 kJ/mol)**

| reaction | type | ΔH (kJ/mol) | ΔG (kJ/mol) |
| --- | --- | --- | --- |
| C#CCC(=O)CC1CO1 + [H][H] (hydrogen) → C=CCC(=O)CC1CO1 | hydrogenation of the C#C bond to C=C | -171 | -135 |
| CSc1cccc(CCCc2ccccc2)c1 + ClCl (chlorine) → ClCSc1cccc(CCCc2ccccc2)c1 + Cl (hydrogen chloride) | chlorination of a saturated carbon | -109 | -106 |
| CC(C)(C)CC(=O)CO + O (water) → CC(C)(C)CC(O)(O)CO | hydration of the carbonyl group | -10 | 41 |